Bond strengths (computed, gas phase, 298.15 K, machine-learned potential, ±0.5 kcal/mol):

C#CC1COC(CN)C1:

bond  radicals formed                           bond dissociation enthalpy (kcal/mol)
C-C   [C]#C + NCC1C[CH]CO1                      123.5
C-C   C#CC1C[CH]OC1 + [CH2]N                    80.3
C-N   C#CC1COC([CH2])C1 + amino radical, [NH2]  88.3
C-H   [C]#CC1COC(CN)C1 + hydrogen atom, [H]     133.2
C-H   C#C[C]1COC(CN)C1 + hydrogen atom, [H]     87.1
C-H   C#CC1[CH]OC(CN)C1 + hydrogen atom, [H]    95.1
C-H   C#CC1CO[C](CN)C1 + hydrogen atom, [H]     94.4
C-H   C#CC1COC([CH]N)C1 + hydrogen atom, [H]    92.7
N-H   C#CC1COC(C[NH])C1 + hydrogen atom, [H]    101.0
C-H   C#CC1[CH]C(CN)OC1 + hydrogen atom, [H]    99.9

C#CC1COC(Cc2ccccc2)C1:

bond  radicals formed                                 bond dissociation enthalpy (kcal/mol)
C-C   [C]#C + [CH]1COC(Cc2ccccc2)C1                   123.5
C-C   C#CC1C[CH]OC1 + benzyl radical, [CH2]c1ccccc1   75.2
C-C   C#CC1COC([CH2])C1 + phenyl radical, [c]1ccccc1  105.2
C-H   [C]#CC1COC(Cc2ccccc2)C1 + hydrogen atom, [H]    133.2
C-H   C#C[C]1COC(Cc2ccccc2)C1 + hydrogen atom, [H]    87.4
C-H   C#CC1[CH]OC(Cc2ccccc2)C1 + hydrogen atom, [H]   95.1
C-H   C#CC1CO[C](Cc2ccccc2)C1 + hydrogen atom, [H]    93.5
C-H   C#CC1COC([CH]c2ccccc2)C1 + hydrogen atom, [H]   91.8
C-H   C#CC1COC(Cc2[c]cccc2)C1 + hydrogen atom, [H]    112.1
C-H   C#CC1COC(Cc2c[c]ccc2)C1 + hydrogen atom, [H]    112.4
C-H   C#CC1COC(Cc2cc[c]cc2)C1 + hydrogen atom, [H]    112.9
C-H   C#CC1[CH]C(Cc2ccccc2)OC1 + hydrogen atom, [H]   99.8